## Geometry and vibrations (calculated, gas phase, Å, at the energy minimum)

### CC(=O)COC(=O)c1cccc(C)c1, C11H12O3

Vibrational wavenumbers, cm⁻¹: 25, 26, 33, 40, 96, 146, 158, 169, 213, 267, 278, 320, 378, 430, 455, 468, 493, 508, 534, 568, 687, 695, 757, 776, 792, 827, 868, 918, 922, 952, 1003, 1004, 1011, 1018, 1054, 1068, 1100, 1118, 1140, 1188, 1222, 1266, 1303, 1318, 1319, 1344, 1381, 1395, 1420, 1457, 1467, 1472, 1487, 1498, 1505, 1525, 1635, 1659, 1778, 1782, 3042, 3049, 3089, 3110, 3122, 3133, 3152, 3169, 3176, 3193, 3199, 3223
Zero-point energy: 547 kJ/mol
Entropy at 298.15 K (vibrations below 60 cm^-1 counted as 60): 494.1 J/(mol K)
Rotational constants (GHz): 1.805, 0.322, 0.299

26
C11H12O3
C -0.46 2.40 2.61
C -0.25 1.34 3.64
O 0.06 1.58 4.79
C -0.47 -0.12 3.26
O -0.76 -0.33 1.88
C 0.31 -0.30 1.06
O 1.43 -0.07 1.46
C -0.05 -0.55 -0.36
C -1.36 -0.81 -0.75
C -1.63 -1.04 -2.10
C -0.60 -1.01 -3.03
C 0.72 -0.76 -2.65
C 1.83 -0.76 -3.66
C 0.98 -0.53 -1.30
H -1.44 2.29 2.14
H -0.38 3.38 3.08
H 0.29 2.31 1.83
H -1.35 -0.48 3.80
H 0.40 -0.69 3.56
H -2.15 -0.83 -0.02
H -2.64 -1.23 -2.42
H -0.82 -1.19 -4.08
H 2.25 -1.76 -3.77
H 2.64 -0.09 -3.35
H 1.47 -0.44 -4.63
H 1.99 -0.32 -0.96

### CC(=O)COC(=O)c1cccc(OC(C)=O)c1, C12H12O5

Vibrational wavenumbers, cm⁻¹: 20, 29, 32, 47, 58, 81, 92, 97, 148, 174, 177, 270, 278, 301, 322, 334, 386, 439, 458, 476, 502, 534, 537, 572, 598, 670, 686, 709, 766, 776, 799, 827, 875, 904, 927, 943, 956, 1004, 1006, 1019, 1030, 1041, 1071, 1099, 1102, 1134, 1175, 1224, 1247, 1265, 1303, 1305, 1328, 1343, 1383, 1396, 1410, 1459, 1469, 1474, 1480, 1486, 1487, 1526, 1641, 1655, 1780, 1782, 1824, 3049, 3068, 3091, 3122, 3143, 3154, 3169, 3185, 3198, 3212, 3221, 3238
Zero-point energy: 584 kJ/mol
Entropy at 298.15 K (vibrations below 60 cm^-1 counted as 60): 557.1 J/(mol K)
Rotational constants (GHz): 0.773, 0.248, 0.203

29
C12H12O5
C -2.57 2.23 1.56
C -3.73 1.49 0.97
O -4.89 1.80 1.16
C -3.46 0.27 0.10
O -2.07 0.00 -0.12
C -1.49 0.77 -1.07
O -2.07 1.64 -1.66
C -0.06 0.43 -1.26
C 0.67 1.17 -2.19
C 2.01 0.89 -2.40
C 2.63 -0.12 -1.67
C 1.90 -0.85 -0.75
O 2.54 -1.89 -0.10
C 2.55 -1.90 1.26
C 3.28 -3.10 1.77
O 2.04 -1.04 1.93
C 0.55 -0.59 -0.53
H -2.95 2.97 2.27
H -1.89 1.55 2.06
H -2.02 2.74 0.77
H -3.84 -0.60 0.61
H -3.98 0.40 -0.85
H 0.17 1.96 -2.74
H 2.58 1.46 -3.12
H 3.68 -0.36 -1.81
H 4.33 -3.02 1.49
H 3.19 -3.15 2.84
H 2.89 -4.00 1.30
H -0.01 -1.16 0.19

### CC(=O)COC(=O)c1cccc(S)c1, C10H10O3S

Vibrational wavenumbers, cm⁻¹: 26, 37, 49, 97, 115, 122, 134, 157, 192, 229, 287, 314, 359, 410, 418, 430, 456, 505, 513, 625, 674, 688, 749, 757, 819, 823, 843, 906, 916, 935, 937, 976, 998, 1016, 1067, 1101, 1110, 1129, 1162, 1189, 1214, 1296, 1306, 1319, 1339, 1390, 1408, 1459, 1468, 1476, 1487, 1511, 1625, 1642, 1779, 1803, 2718, 3044, 3066, 3115, 3124, 3165, 3183, 3200, 3202, 3229
Zero-point energy: 472 kJ/mol
Entropy at 298.15 K (vibrations below 60 cm^-1 counted as 60): 499.2 J/(mol K)
Rotational constants (GHz): 1.553, 0.268, 0.246

24
C10H10O3S
C 4.05 1.26 1.46
C 2.59 1.25 1.11
O 2.10 1.97 0.28
C 1.74 0.25 1.89
O 0.42 0.18 1.39
C 0.33 -0.45 0.20
O 1.26 -1.00 -0.33
C -1.05 -0.41 -0.35
C -2.08 0.28 0.29
C -3.34 0.29 -0.28
C -3.58 -0.38 -1.47
C -2.55 -1.08 -2.11
S -2.93 -1.90 -3.62
C -1.28 -1.09 -1.54
H 4.20 1.17 2.53
H 4.51 2.16 1.08
H 4.52 0.39 0.99
H 2.23 -0.72 1.88
H 1.66 0.59 2.92
H -1.88 0.81 1.21
H -4.15 0.83 0.20
H -4.57 -0.37 -1.91
H -1.71 -2.42 -3.81
H -0.46 -1.61 -2.01

### CC(=O)COC(=O)c1ccccc1, C10H10O3

Vibrational wavenumbers, cm⁻¹: 23, 38, 43, 96, 159, 166, 174, 275, 311, 341, 410, 442, 452, 465, 505, 565, 624, 693, 699, 723, 781, 805, 822, 868, 907, 960, 1002, 1004, 1016, 1017, 1029, 1051, 1100, 1100, 1144, 1176, 1195, 1261, 1302, 1314, 1336, 1350, 1383, 1396, 1458, 1473, 1486, 1487, 1530, 1633, 1652, 1778, 1782, 3048, 3090, 3122, 3154, 3169, 3186, 3197, 3206, 3215, 3222
Zero-point energy: 475 kJ/mol
Entropy at 298.15 K (vibrations below 60 cm^-1 counted as 60): 456.1 J/(mol K)
Rotational constants (GHz): 2.280, 0.390, 0.371

23
C10H10O3
C -2.92 -0.91 0.51
C -2.47 -2.28 0.09
O -3.13 -3.28 0.27
C -1.13 -2.43 -0.62
O -0.40 -1.21 -0.78
C 0.28 -0.81 0.31
O 0.26 -1.41 1.36
C 1.03 0.45 0.08
C 1.00 1.11 -1.15
C 1.72 2.29 -1.31
C 2.46 2.81 -0.25
C 2.49 2.15 0.97
C 1.77 0.97 1.14
H -2.87 -0.22 -0.34
H -2.26 -0.53 1.28
H -3.93 -0.97 0.89
H -0.54 -3.16 -0.08
H -1.32 -2.79 -1.63
H 0.42 0.71 -1.96
H 1.69 2.81 -2.26
H 3.02 3.73 -0.38
H 3.07 2.55 1.79
H 1.78 0.44 2.08

### CC(=O)NCOC(=O)c1cccc(C(=O)O)c1, C11H11NO5

Vibrational wavenumbers, cm⁻¹: 21, 24, 34, 50, 61, 83, 109, 120, 158, 196, 210, 241, 324, 356, 360, 419, 425, 457, 471, 517, 535, 575, 602, 615, 639, 658, 690, 697, 747, 797, 806, 844, 865, 898, 968, 970, 972, 1006, 1016, 1018, 1060, 1103, 1114, 1121, 1136, 1180, 1186, 1211, 1270, 1301, 1337, 1342, 1346, 1391, 1405, 1443, 1473, 1478, 1486, 1496, 1521, 1545, 1637, 1656, 1763, 1772, 1805, 3057, 3115, 3134, 3165, 3198, 3198, 3213, 3224, 3227, 3652, 3778
Zero-point energy: 563 kJ/mol
Entropy at 298.15 K (vibrations below 60 cm^-1 counted as 60): 544.3 J/(mol K)
Rotational constants (GHz): 0.832, 0.217, 0.187

28
C11H11NO5
C -2.44 0.71 -4.08
C -2.77 0.76 -2.61
O -3.20 1.76 -2.07
N -2.54 -0.41 -1.93
C -2.67 -0.47 -0.52
O -1.43 -0.20 0.17
C -0.50 -1.14 0.01
O -0.66 -2.13 -0.66
C 0.76 -0.85 0.75
C 1.80 -1.77 0.67
C 2.99 -1.54 1.34
C 3.15 -0.38 2.10
C 2.10 0.54 2.18
C 2.22 1.79 2.98
O 1.35 2.61 3.10
O 3.42 1.91 3.58
C 0.91 0.31 1.51
H -2.43 -0.31 -4.47
H -3.15 1.31 -4.62
H -1.45 1.14 -4.23
H -2.09 -1.18 -2.39
H -3.01 -1.46 -0.22
H -3.34 0.31 -0.19
H 1.65 -2.66 0.07
H 3.80 -2.25 1.27
H 4.07 -0.19 2.62
H 3.39 2.75 4.06
H 0.11 1.04 1.58